Calculated bond strengths (isolated molecules, 298.15 K, ±2 kJ/mol)

Cc1cccc(C(=O)CC2CC2)c1:

bond: radicals formed | bond dissociation enthalpy (kJ/mol)
C-C: methyl radical ([CH3]) + O=C(CC1CC1)c1c[c]ccc1 | 432.3
C-C: Cc1c[c]ccc1 + O=[C]CC1CC1 | 408.7
C-C: Cc1cccc([C]=O)c1 + [CH2]C1CC1 | 338.3
C-C: [CH2]C(=O)c1cccc(C)c1 + [CH]1CC1 | 388.7
C-H: [CH2]c1cccc(C(=O)CC2CC2)c1 + hydrogen atom ([H]) | 376.6
C-H: Cc1[c]ccc(C(=O)CC2CC2)c1 + hydrogen atom ([H]) | 471.3
C-H: Cc1c[c]cc(C(=O)CC2CC2)c1 + hydrogen atom ([H]) | 471.4
C-H: Cc1cc[c]c(C(=O)CC2CC2)c1 + hydrogen atom ([H]) | 468.2
C-H: Cc1cccc(C(=O)[CH]C2CC2)c1 + hydrogen atom ([H]) | 367.7
C-H: Cc1cccc(C(=O)C[C]2CC2)c1 + hydrogen atom ([H]) | 444.3
C-H: Cc1cccc(C(=O)CC2[CH]C2)c1 + hydrogen atom ([H]) | 454.8
C-H: Cc1[c]c(C(=O)CC2CC2)ccc1 + hydrogen atom ([H]) | 466.6

Cc1cccc(C(=O)CCN)c1:

C-C: methyl radical ([CH3]) + NCCC(=O)c1c[c]ccc1 | 432.6
C-C: Cc1c[c]ccc1 + NCC[C]=O | 412.1
C-C: Cc1cccc([C]=O)c1 + [CH2]CN | 359.0
C-C: [CH2]C(=O)c1cccc(C)c1 + [CH2]N | 328.7
C-N: [CH2]CC(=O)c1cccc(C)c1 + amino radical ([NH2]) | 363.7
C-H: [CH2]c1cccc(C(=O)CCN)c1 + hydrogen atom ([H]) | 376.6
C-H: Cc1[c]ccc(C(=O)CCN)c1 + hydrogen atom ([H]) | 471.3
C-H: Cc1c[c]cc(C(=O)CCN)c1 + hydrogen atom ([H]) | 471.4
C-H: Cc1cc[c]c(C(=O)CCN)c1 + hydrogen atom ([H]) | 469.1
C-H: Cc1cccc(C(=O)[CH]CN)c1 + hydrogen atom ([H]) | 391.0
C-H: Cc1cccc(C(=O)C[CH]N)c1 + hydrogen atom ([H]) | 386.3
N-H: Cc1cccc(C(=O)CC[NH])c1 + hydrogen atom ([H]) | 421.1
C-H: Cc1[c]c(C(=O)CCN)ccc1 + hydrogen atom ([H]) | 467.4